Bonds broken and formed (calculated, gas phase, 298.15 K, bond dissociation enthalpies in kJ/mol, ±2 kJ/mol)

NCC1CCC(Cl)CC1 + hydrogen fluoride, F → FC1CCC(Cl)CC1 + methylamine, CN; broken C-C in NCC1CCC(Cl)CC1 342.3, F-H in hydrogen fluoride, F 570.3; formed C-F in FC1CCC(Cl)CC1 484.1, C-H in methylamine, CN 387.8; ΔH 912.6 - 871.9 = 40.7 kJ/mol

O=C(O)C1CCC(CO)CC1 + chloromethane, CCl → COC(=O)C1CCC(CO)CC1 + hydrogen chloride, Cl; broken O-H in O=C(O)C1CCC(CO)CC1 457.1, C-Cl in chloromethane, CCl 349.7; formed O-C in COC(=O)C1CCC(CO)CC1 364.8, H-Cl in hydrogen chloride, Cl 431.1; ΔH 806.8 - 795.9 = 10.9 kJ/mol